Computed conformers of COc1ccc(/N=C/C=C/NC(C)=O)cc1 (gas phase, atoms numbered as in the SMILES, hydrogens last, ±0.4 kJ/mol):

conformer	shape	energy above the lowest (kJ/mol)
1	C1-O2-C3-C4 -179°; C5-C6-N7-C8 -37°; N7-C8-C9-C10 180°; C9-C10-N11-C12 -180°; C10-N11-C12-C13 -178°	0.0
2	C1-O2-C3-C4 0°; C5-C6-N7-C8 -40°; N7-C8-C9-C10 -180°; C9-C10-N11-C12 -180°; C10-N11-C12-C13 -179°	0.0
3	C1-O2-C3-C4 -179°; C5-C6-N7-C8 -37°; N7-C8-C9-C10 -180°; C9-C10-N11-C12 -179°; C10-N11-C12-C13 -179°	0.0
4	C1-O2-C3-C4 -179°; C5-C6-N7-C8 -37°; N7-C8-C9-C10 179°; C9-C10-N11-C12 180°; C10-N11-C12-C13 0°	6.1
5	C1-O2-C3-C4 1°; C5-C6-N7-C8 -38°; N7-C8-C9-C10 -180°; C9-C10-N11-C12 -178°; C10-N11-C12-C13 0°	6.3